# Conformers, calculated (isolated molecules, atoms numbered as in the SMILES, hydrogens last, ±0.1 kcal/mol)

## Cc1nc(O[C@@]2(Cl)CC[C@H]3OCCCS[C@@H]32)nc(O)c1Cl

conformer  shape                                                    energy above the lowest (kcal/mol)
1          N3-C4-O5-C6 7°; C4-O5-C6-Cl7 178°; N17-C18-O19-H37 0°    0.00
2          N3-C4-O5-C6 -8°; C4-O5-C6-Cl7 -64°; N17-C18-O19-H37 -1°  0.22
3          N3-C4-O5-C6 -7°; C4-O5-C6-Cl7 -66°; N17-C18-O19-H37 0°   0.53
4          N3-C4-O5-C6 94°; C4-O5-C6-Cl7 79°; N17-C18-O19-H37 1°    0.55
5          N3-C4-O5-C6 8°; C4-O5-C6-Cl7 173°; N17-C18-O19-H37 0°    1.09

## Cc1nc(O[C@@]2(Cl)CC[C@H]3OCCCS[C@H]32)nc(O)c1Cl

conformer  shape                                                     energy above the lowest (kcal/mol)
1          N3-C4-O5-C6 -1°; C4-O5-C6-Cl7 70°; N17-C18-O19-H37 0°     0.00
2          N3-C4-O5-C6 -2°; C4-O5-C6-Cl7 70°; N17-C18-O19-H37 180°   1.88
3          N3-C4-O5-C6 -4°; C4-O5-C6-Cl7 -67°; N17-C18-O19-H37 -1°   2.43
4          N3-C4-O5-C6 0°; C4-O5-C6-Cl7 68°; N17-C18-O19-H37 0°      2.69
5          N3-C4-O5-C6 -175°; C4-O5-C6-Cl7 -70°; N17-C18-O19-H37 2°  3.10

## Cc1nc(OC2CCCCC2)nc(NN)c1C(=O)n1cnnn1

conformer  shape                                                                                                                                                      energy above the lowest (kcal/mol)
1          N3-C4-O5-C6 3°; C4-O5-C6-C7 -158°; N12-C13-N14-N15 -3°; C13-N14-N15-H39 -40°; C13-C16-C17-O18 -32°; O5 on C6 equatorial; hydrogen bond N14-H···O18 2.00 Å  0.00
2          N3-C4-O5-C6 -177°; C4-O5-C6-C7 82°; N12-C13-N14-N15 0°; C13-N14-N15-H39 67°; C13-C16-C17-O18 -29°; O5 on C6 equatorial; hydrogen bond N14-H···O18 1.98 Å   0.87
3          N3-C4-O5-C6 -2°; C4-O5-C6-C7 157°; N12-C13-N14-N15 -9°; C13-N14-N15-H39 82°; C13-C16-C17-O18 129°; O5 on C6 equatorial; hydrogen bond N14-H···N23 2.21 Å   3.37
4          N3-C4-O5-C6 179°; C4-O5-C6-C7 158°; N12-C13-N14-N15 -2°; C13-N14-N15-H39 65°; C13-C16-C17-O18 -29°; O5 on C6 equatorial; hydrogen bond N14-H···O18 1.98 Å  3.88
5          N3-C4-O5-C6 176°; C4-O5-C6-C7 -78°; N12-C13-N14-N15 0°; C13-N14-N15-H39 -50°; C13-C16-C17-O18 -30°; hydrogen bond N14-H···O18 1.98 Å                       6.74

## Cc1nc(OCC2CNCNC2)[nH]c1S(C)(=O)=O

conformer  shape                                                                                          energy above the lowest (kcal/mol)
1          N3-C4-O5-C6 -1°; C4-O5-C6-C7 -178°; O5-C6-C7-C8 63°; N13-C14-S15-C16 94°; C6 on C7 equatorial  0.00
2          N3-C4-O5-C6 -1°; C4-O5-C6-C7 178°; O5-C6-C7-C8 -62°; N13-C14-S15-C16 94°; C6 on C7 equatorial  0.36
3          N3-C4-O5-C6 -1°; C4-O5-C6-C7 169°; O5-C6-C7-C8 -62°; N13-C14-S15-C16 -95°; C6 on C7 axial      0.76
4          N3-C4-O5-C6 0°; C4-O5-C6-C7 -177°; O5-C6-C7-C8 63°; N13-C14-S15-C16 95°; C6 on C7 axial        1.58